# Bonds broken and formed, computed (gas phase, 298.15 K, bond dissociation enthalpies in kJ/mol, ±1.9 kJ/mol)

CCCC(=O)OCBr + methane, C -> COCBr + CCCC=O
Broken: O-C in CCCC(=O)OCBr 404.6, C-H in methane, C 438.0
Formed: O-C in COCBr 353.0, C-H in CCCC=O 373.0
ΔH = 842.6 - 726.0 = 116.6 kJ/mol

N=CCCCO + hydrogen chloride, Cl -> N=CCCCCl + water, O
Broken: C-O in N=CCCCO 401.8, Cl-H in hydrogen chloride, Cl 431.1
Formed: C-Cl in N=CCCCCl 359.5, O-H in water, O 496.4
ΔH = 832.9 - 855.9 = -23.0 kJ/mol